Isomers (calculated, isolated molecules, 298.15 K)

**C8H16FN3O2 (±0.2 kcal/mol)**

| isomer | enthalpy above the lowest of these (kcal/mol) |
| --- | --- |
| C[C@](O)(/C=N/O)C[C@@H]1NCC[C@@]1(N)F | 2.7 |
| C[C@](O)(/C=N/O)C[C@@H]1NCC[C@]1(N)F | 4.1 |
| C[C@](O)(/C=N/O)C[C@H]1NCC[C@@]1(N)F | 0.0 |
| C[C@](O)(/C=N\O)C[C@H]1NCC[C@@]1(N)F | 1.4 |

**C12H16N6 (±0.3 kcal/mol)**

| isomer | enthalpy above the lowest of these (kcal/mol) |
| --- | --- |
| C[C@H](c1ncn[nH]1)[C@@H]1CCCc2ncnnc2C1 | 0.0 |
| C[C@H](c1ncn[nH]1)[C@H]1CCCc2ncnnc2C1 | 0.1 |

**C8H13BrF3NOS (±0.2 kcal/mol)**

| isomer | enthalpy above the lowest of these (kcal/mol) |
| --- | --- |
| CCO[C@]1(Br)CSCCN[C@H]1C(F)(F)F | 0.0 |
| CCO[C@]1(Br)CSCCN[C@@H]1C(F)(F)F | 3.1 |

**C7H7NO4 (±0.2 kcal/mol)**

| isomer | enthalpy above the lowest of these (kcal/mol) |
| --- | --- |
| N#C[C@H]1COC(=O)[C@H]1CC(=O)O | 0.2 |
| N#C[C@H]1COC(=O)[C@@H]1CC(=O)O | 0.0 |

**C7H12N2O (±0.2 kcal/mol)**

| isomer | enthalpy above the lowest of these (kcal/mol) |
| --- | --- |
| C1CC23CCN[C@H]2O[C@@H]3N1 | 0.0 |
| C1C[C@]23CCN[C@@H]2O[C@@H]3N1 | 34.7 |

**C6H10BrNO2 (±0.5 kcal/mol)**

| isomer | enthalpy above the lowest of these (kcal/mol) |
| --- | --- |
| CC(=O)N[C@H]1C[C@@H](Br)CO1 | 8.8 |
| N[C@H](C(=O)OCBr)C1CC1 | 33.7 |
| CN(C)CC(=O)C(=O)CBr | 39.6 |
| NC(=O)[C@H]1CCC[C@H](Br)O1 | 0.0 |
| O=C1C[C@H](Br)CCN1CO | 3.6 |
| CN(CBr)C(=O)C[C@H]1CO1 | 38.9 |
| CN(C)[C@H](O)/C=C/C(=O)Br | 36.3 |
| CC(=O)N[C@H]1CO[C@@H](Br)C1 | 7.9 |
| CC(=O)N1CCCO[C@H]1Br | 10.6 |
| O=[N+]([O-])[C@H](Br)CCC1CC1 | 96.7 |
| O=C(O)C1CCN(Br)CC1 | 19.3 |
| CN(C)[C@H]1C[C@H](Br)C(=O)O1 | 17.5 |

**C12H20F3N3O2S (±0.3 kcal/mol)**

| isomer | enthalpy above the lowest of these (kcal/mol) |
| --- | --- |
| O=C(N[C@H]1NCC[C@@H](OC(F)(F)F)N1)[C@H]1CCCSCC1 | 3.7 |
| O=C(N[C@H]1NCC[C@H](OC(F)(F)F)N1)[C@H]1CCCSCC1 | 3.2 |
| O=C(N[C@H]1NCC[C@@H](OC(F)(F)F)N1)[C@@H]1CCCSCC1 | 1.6 |
| O=C(N[C@H]1NCC[C@H](OC(F)(F)F)N1)[C@@H]1CCCSCC1 | 0.0 |

**C16H15Br (±0.3 kcal/mol)**

| isomer | enthalpy above the lowest of these (kcal/mol) |
| --- | --- |
| BrC/C=C/c1cccc(Cc2ccccc2)c1 | 0.0 |
| BrC/C=C\c1cccc(Cc2ccccc2)c1 | 0.1 |